Computed bonds broken and formed (gas phase, 298.15 K, bond dissociation enthalpies in kcal/mol, from a machine-learned potential, ±0.6 kcal/mol):

OCCC1NC1Oc1ccccc1 + O -> OOc1ccccc1 + OCCC1CN1; broken O-C in OCCC1NC1Oc1ccccc1 75.0, O-H in O 118.6; formed O-O in OOc1ccccc1 22.7, C-H in OCCC1CN1 104.9; ΔH 193.6 - 127.6 = 66.0 kcal/mol

COC(=O)C1CC(C(F)(F)F)CO1 + S -> COC(=O)S + FC(F)(F)C1CCOC1; broken C-C in COC(=O)C1CC(C(F)(F)F)CO1 87.3, S-H in S 90.9; formed C-S in COC(=O)S 79.3, C-H in FC(F)(F)C1CCOC1 94.7; ΔH 178.2 - 174.0 = 4.2 kcal/mol

C=C(C)PCOC + O -> CO + C=CPCOC; broken C-C in C=C(C)PCOC 94.4, O-H in O 118.6; formed C-O in CO 91.8, C-H in C=CPCOC 103.7; ΔH 213.0 - 195.5 = 17.5 kcal/mol